**Calculated dissociation curves (gas phase, molecules kept rigid in the shapes that they have in contact, zero with the same shapes far apart, ±0.004 eV)**

ethylene, C=C and pyrrole, c1cc[nH]c1, C···H

distance (Å): energy (eV)
- 2.15: -0.061
- 2.35: -0.113
- 2.55: -0.126
- 2.75: -0.119
- 2.95: -0.105
- 3.25: -0.081
- 3.55: -0.061
- 4.05: -0.037
- 4.55: -0.023
- 5.55: -0.010
- 6.55: -0.005
- 8.55: -0.002

CP(C)CCF and formamide, NC=O, P···H

- 2.19: -0.180
- 2.39: -0.289
- 2.59: -0.315
- 2.79: -0.298
- 2.99: -0.265
- 3.29: -0.208
- 3.59: -0.157
- 4.09: -0.096
- 4.59: -0.060
- 5.59: -0.025
- 6.59: -0.011
- 8.59: -0.004

CC[C@@H]1CCN1 and acetamide, CC(N)=O, N···H

- 1.57: -0.188
- 1.77: -0.395
- 1.97: -0.441
- 2.17: -0.415
- 2.37: -0.362
- 2.67: -0.274
- 2.97: -0.199
- 3.47: -0.115
- 3.97: -0.066
- 4.97: -0.023
- 5.97: -0.008
- 7.97: -0.001

ethane, CC and aniline, Nc1ccccc1, C···C

- 3.31: -0.045
- 3.51: -0.095
- 3.71: -0.107
- 3.91: -0.101
- 4.11: -0.088
- 4.41: -0.067
- 4.71: -0.049
- 5.21: -0.029
- 5.71: -0.017
- 6.71: -0.007
- 7.71: -0.003
- 9.71: -0.001

C[C@@H](N)CCl and methyl formate, COC=O, N···C

- 3.00: -0.106
- 3.20: -0.199
- 3.40: -0.220
- 3.60: -0.208
- 3.80: -0.183
- 4.10: -0.141
- 4.40: -0.105
- 4.90: -0.064
- 5.40: -0.039
- 6.40: -0.016
- 7.40: -0.008
- 9.40: -0.002

N#C[C@@H](N)CS and hydrogen sulfide, S, C···S

- 3.21: -0.117
- 3.41: -0.181
- 3.61: -0.196
- 3.81: -0.186
- 4.01: -0.166
- 4.31: -0.132
- 4.61: -0.100
- 5.11: -0.062
- 5.61: -0.039
- 6.61: -0.016
- 7.61: -0.008
- 9.61: -0.002